# Computed isomers of C12H17NO (isolated molecules, 298.15 K, ±0.2 kcal/mol)

{"isomer": "CC(C)(C)/C=N/COc1ccccc1", "delta_h_relative_to_the_lowest_isomer_listed_kcal_per_mol": 0.0}
{"isomer": "CC(C)(C)/C=N\\COc1ccccc1", "delta_h_relative_to_the_lowest_isomer_listed_kcal_per_mol": 8.8}